Computed enthalpies of homolysis (isolated molecules, 298.15 K, ±2 kJ/mol):

**COc1cccc(OCCl)c1**

bond: radicals formed; enthalpy of homolysis (kJ/mol)
C-O: [CH3] + [O]c1cccc(OCCl)c1; 272
C-O: C[O] + ClCOc1c[c]ccc1; 427
C-O: COc1c[c]ccc1 + [O]CCl; 418
C-O: COc1cccc([O])c1 + [CH2]Cl; 269
C-Cl: [CH2]Oc1cccc(OC)c1 + [Cl]; 345
C-H: [CH2]Oc1cccc(OCCl)c1 + [H]; 409
C-H: COc1[c]ccc(OCCl)c1 + [H]; 476
C-H: COc1c[c]cc(OCCl)c1 + [H]; 472
C-H: COc1cc[c]c(OCCl)c1 + [H]; 477
C-H: COc1cccc(O[CH]Cl)c1 + [H]; 406
C-H: COc1[c]c(OCCl)ccc1 + [H]; 482

**CCc1nccc(C2CC2)n1**

C-C: [CH3] + [CH2]c1nccc(C2CC2)n1; 337
C-C: [CH2]C + [c]1nccc(C2CC2)n1; 423
C-C: CCc1n[c]ccn1 + [CH]1CC1; 464
C-H: [CH2]Cc1nccc(C2CC2)n1 + [H]; 427
C-H: C[CH]c1nccc(C2CC2)n1 + [H]; 371
C-H: CCc1n[c]cc(C2CC2)n1 + [H]; 445
C-H: CCc1nc[c]c(C2CC2)n1 + [H]; 478
C-H: CCc1nccc([C]2CC2)n1 + [H]; 429
C-H: CCc1nccc(C2[CH]C2)n1 + [H]; 457